**Bond dissociation enthalpies, computed (isolated molecules, 298.15 K, machine-learned potential, ±0.5 kcal/mol)**

C=CC(N)C(=O)NCOC

bond	radicals formed	bond dissociation enthalpy (kcal/mol)
C-H	[CH]=CC(N)C(=O)NCOC + hydrogen atom ([H])	110.6
N-H	C=CC(N)C(=O)[N]COC + hydrogen atom ([H])	110.3
C-H	C=[C]C(N)C(=O)NCOC + hydrogen atom ([H])	110.2
N-H	C=CC([NH])C(=O)NCOC + hydrogen atom ([H])	101.2
C-N	C=CC(N)C([NH])=O + [CH2]OC	99.1
C-N	C=CC(N)[C]=O + COC[NH]	98.8
C-H	[CH2]OCNC(=O)C(N)C=C + hydrogen atom ([H])	96.6
C-H	C=CC(N)C(=O)N[CH]OC + hydrogen atom ([H])	94.5
C-C	vinyl radical ([CH]=C) + COCNC(=O)[CH]N	90.2
C-O	C=CC(N)C(=O)NC[O] + methyl radical ([CH3])	84.4
C-O	[CH2]NC(=O)C(N)C=C + methoxy radical (C[O])	82.1
C-H	C=C[C](N)C(=O)NCOC + hydrogen atom ([H])	74.5
C-N	C=C[CH]C(=O)NCOC + amino radical ([NH2])	73.4
C-C	C=C[CH]N + COCN[C]=O	67.3

C=CC(N)C(=O)NCS(C)(=O)=O

bond	radicals formed	bond dissociation enthalpy (kcal/mol)
N-H	C=CC(N)C(=O)[N]CS(C)(=O)=O + hydrogen atom ([H])	111.1
C-H	[CH]=CC(N)C(=O)NCS(C)(=O)=O + hydrogen atom ([H])	111.0
C-H	C=[C]C(N)C(=O)NCS(C)(=O)=O + hydrogen atom ([H])	110.4
C-H	[CH2]S(=O)(=O)CNC(=O)C(N)C=C + hydrogen atom ([H])	104.5
C-N	C=CC(N)C([NH])=O + [CH2]S(C)(=O)=O	102.7
N-H	C=CC([NH])C(=O)NCS(C)(=O)=O + hydrogen atom ([H])	101.6
C-N	C=CC(N)[C]=O + CS(=O)(=O)C[NH]	100.1
C-H	C=CC(N)C(=O)N[CH]S(C)(=O)=O + hydrogen atom ([H])	94.3
C-C	vinyl radical ([CH]=C) + CS(=O)(=O)CNC(=O)[CH]N	87.1
C-H	C=C[C](N)C(=O)NCS(C)(=O)=O + hydrogen atom ([H])	75.1
C-S	C=CC(N)C(=O)NC[S](=O)=O + methyl radical ([CH3])	72.2
C-N	C=C[CH]C(=O)NCS(C)(=O)=O + amino radical ([NH2])	71.8
C-C	C=C[CH]N + CS(=O)(=O)CN[C]=O	69.8
C-S	[CH2]NC(=O)C(N)C=C + C[S](=O)=O	66.0

C=CC(N)C(=O)NCSC

bond	radicals formed	bond dissociation enthalpy (kcal/mol)
C-H	[CH]=CC(N)C(=O)NCSC + hydrogen atom ([H])	110.7
C-H	C=[C]C(N)C(=O)NCSC + hydrogen atom ([H])	110.2
N-H	C=CC(N)C(=O)[N]CSC + hydrogen atom ([H])	109.6
N-H	C=CC([NH])C(=O)NCSC + hydrogen atom ([H])	101.3
C-N	C=CC(N)[C]=O + CSC[NH]	98.8
C-H	[CH2]SCNC(=O)C(N)C=C + hydrogen atom ([H])	94.8
C-N	C=CC(N)C([NH])=O + [CH2]SC	92.4
C-H	C=CC(N)C(=O)N[CH]SC + hydrogen atom ([H])	91.8
C-C	vinyl radical ([CH]=C) + CSCNC(=O)[CH]N	83.8
C-S	C=CC(N)C(=O)NC[S] + methyl radical ([CH3])	75.5
C-H	C=C[C](N)C(=O)NCSC + hydrogen atom ([H])	73.1
C-N	C=C[CH]C(=O)NCSC + amino radical ([NH2])	70.2
C-C	C=C[CH]N + CSCN[C]=O	67.9
C-S	[CH2]NC(=O)C(N)C=C + C[S]	67.3

C=CC(N)C(=O)NC[N+](=O)[O-]

bond	radicals formed	bond dissociation enthalpy (kcal/mol)
N-H	C=CC(N)C(=O)[N]C[N+](=O)[O-] + hydrogen atom ([H])	113.6
C-H	[CH]=CC(N)C(=O)NC[N+](=O)[O-] + hydrogen atom ([H])	110.7
C-H	C=[C]C(N)C(=O)NC[N+](=O)[O-] + hydrogen atom ([H])	110.5
N-H	C=CC([NH])C(=O)NC[N+](=O)[O-] + hydrogen atom ([H])	101.7
C-N	C=CC(N)C([NH])=O + [CH2][N+](=O)[O-]	100.2
C-N	C=CC(N)[C]=O + [NH]C[N+](=O)[O-]	98.0
C-H	C=CC(N)C(=O)N[CH][N+](=O)[O-] + hydrogen atom ([H])	88.3
C-C	vinyl radical ([CH]=C) + N[CH]C(=O)NC[N+](=O)[O-]	82.7
C-H	C=C[C](N)C(=O)NC[N+](=O)[O-] + hydrogen atom ([H])	75.2
C-C	C=C[CH]N + O=[C]NC[N+](=O)[O-]	70.6
C-N	C=C[CH]C(=O)NC[N+](=O)[O-] + amino radical ([NH2])	70.3
C-N	[CH2]NC(=O)C(N)C=C + O=[N+][O-]	55.3

C=CC(N)C(=O)NC[SiH3]

bond	radicals formed	bond dissociation enthalpy (kcal/mol)
C-H	[CH]=CC(N)C(=O)NC[SiH3] + hydrogen atom ([H])	110.5
C-H	C=[C]C(N)C(=O)NC[SiH3] + hydrogen atom ([H])	109.0
N-H	C=CC(N)C(=O)[N]C[SiH3] + hydrogen atom ([H])	104.4
N-H	C=CC([NH])C(=O)NC[SiH3] + hydrogen atom ([H])	101.1
C-N	C=CC(N)[C]=O + [NH]C[SiH3]	94.9
C-N	C=CC(N)C([NH])=O + [CH2][SiH3]	93.3
Si-H	C=CC(N)C(=O)NC[SiH2] + hydrogen atom ([H])	92.2
C-H	C=CC(N)C(=O)N[CH][SiH3] + hydrogen atom ([H])	89.0
C-C	vinyl radical ([CH]=C) + N[CH]C(=O)NC[SiH3]	84.3
C-Si	[CH2]NC(=O)C(N)C=C + [SiH3]	76.3
C-H	C=C[C](N)C(=O)NC[SiH3] + hydrogen atom ([H])	75.5
C-N	C=C[CH]C(=O)NC[SiH3] + amino radical ([NH2])	74.2
C-C	C=C[CH]N + O=[C]NC[SiH3]	67.8

C=CCC(N)C(=O)NC

bond	radicals formed	bond dissociation enthalpy (kcal/mol)
C-H	[CH]=CCC(N)C(=O)NC + hydrogen atom ([H])	110.8
N-H	C=CCC(N)C(=O)[N]C + hydrogen atom ([H])	110.3
C-H	C=[C]CC(N)C(=O)NC + hydrogen atom ([H])	108.2
C-C	vinyl radical ([CH]=C) + [CH2]C(N)C(=O)NC	102.2
N-H	C=CCC([NH])C(=O)NC + hydrogen atom ([H])	100.5
C-N	C=CCC(N)[C]=O + C[NH]	98.6
C-N	C=CCC(N)C([NH])=O + methyl radical ([CH3])	97.5
C-H	[CH2]NC(=O)C(N)CC=C + hydrogen atom ([H])	93.0
C-H	C=C[CH]C(N)C(=O)NC + hydrogen atom ([H])	87.6
C-H	C=CC[C](N)C(=O)NC + hydrogen atom ([H])	85.8
C-N	C=CC[CH]C(=O)NC + amino radical ([NH2])	84.3
C-C	C=CC[CH]N + CN[C]=O	83.1
C-C	allyl radical ([CH2]C=C) + CNC(=O)[CH]N	60.7